Conformers, calculated (isolated molecules, atoms numbered as in the SMILES, hydrogens last, from a machine-learned potential, ±0.004 eV):

Cc1cc(Cl)ccc1/C=N/[C@@H]1CCCS[C@@H]2CCC[C@@H]2C1:

conformer: shape | ΔE (eV)
- 1: C7-C8-C9-N10 1°; C9-N10-C11-C12 -117° | 0.000
- 2: C7-C8-C9-N10 179°; C9-N10-C11-C12 -118° | 0.001
- 3: C7-C8-C9-N10 1°; C9-N10-C11-C12 -118° | 0.033

Cc1cc(Cl)ccc1/C=N/[C@@H]1CCCS[C@H]2CCC[C@H]2C1:

- 1: C7-C8-C9-N10 -2°; C9-N10-C11-C12 -120° | 0.000
- 2: C7-C8-C9-N10 1°; C9-N10-C11-C12 -128° | 0.059
- 3: C7-C8-C9-N10 1°; C9-N10-C11-C12 -113° | 0.063

Cc1cc(Cl)ccc1/C=N\[C@@H]1CCCS[C@@H]2CCC[C@@H]2C1:

- 1: C7-C8-C9-N10 -57°; C9-N10-C11-C12 -124° | 0.000
- 2: C7-C8-C9-N10 112°; C9-N10-C11-C12 -108° | 0.021
- 3: C7-C8-C9-N10 -53°; C9-N10-C11-C12 -128° | 0.132
- 4: C7-C8-C9-N10 66°; C9-N10-C11-C12 -131° | 0.151